**Reaction thermochemistry, computed (isolated molecules, 298.15 K, ±0.6 kcal/mol)**

reaction	type	reaction enthalpy (kcal/mol)	Gibbs energy of reaction (kcal/mol)
Cc1c[nH]c(N)n1 + nitric acid (O[N+](=O)[O-]) -> Cc1nc(N)[nH]c1[N+](=O)[O-] + water (O)	nitration of the aromatic ring with nitric acid	-31.9	-30.7
Cc1c[nH]c(N)n1 + chlorine (ClCl) -> Nc1nc(CCl)c[nH]1 + hydrogen chloride (Cl)	chlorination of a saturated carbon	-27.1	-26.8
Cc1c[nH]c(N)n1 + chlorine (ClCl) -> Cc1nc(N)[nH]c1Cl + hydrogen chloride (Cl)	chlorination of the aromatic ring	-26.8	-26.6
Cc1c[nH]c(S(C)(=O)=O)n1 + chlorine (ClCl) -> Cc1nc(S(C)(=O)=O)[nH]c1Cl + hydrogen chloride (Cl)	chlorination of the aromatic ring	-25.8	-25.4
Cc1c[nH]c(S(C)(=O)=O)n1 + nitric acid (O[N+](=O)[O-]) -> Cc1nc(S(C)(=O)=O)[nH]c1[N+](=O)[O-] + water (O)	nitration of the aromatic ring with nitric acid	-26.2	-24.8
Cc1c[nH]c(S(C)(=O)=O)n1 + chlorine (ClCl) -> CS(=O)(=O)c1nc(CCl)c[nH]1 + hydrogen chloride (Cl)	chlorination of a saturated carbon	-26.1	-25.4
Cc1c[nH]c(S(C)(=O)=O)n1 + chlorine (ClCl) -> Cc1c[nH]c(S(=O)(=O)CCl)n1 + hydrogen chloride (Cl)	chlorination of a saturated carbon	-23.1	-22.5
Cc1c[nH]cn1 + nitric acid (O[N+](=O)[O-]) -> Cc1nc[nH]c1[N+](=O)[O-] + water (O)	nitration of the aromatic ring with nitric acid	-29.6	-28.4
Cc1c[nH]cn1 + nitric acid (O[N+](=O)[O-]) -> Cc1c[nH]c([N+](=O)[O-])n1 + water (O)	nitration of the aromatic ring with nitric acid	-27.2	-25.8
Cc1c[nH]cn1 + chlorine (ClCl) -> ClCc1c[nH]cn1 + hydrogen chloride (Cl)	chlorination of a saturated carbon	-26.7	-26.4
Cc1c[nH]cn1 + chlorine (ClCl) -> Cc1c[nH]c(Cl)n1 + hydrogen chloride (Cl)	chlorination of the aromatic ring	-27.6	-27.2
Cc1nc(C(C)(C)C)c[nH]1 + nitric acid (O[N+](=O)[O-]) -> Cc1nc(C(C)(C)C)c([N+](=O)[O-])[nH]1 + water (O)	nitration of the aromatic ring with nitric acid	-27.9	-25.8
Cc1nc(C(C)(C)C)c[nH]1 + chlorine (ClCl) -> Cc1nc(C(C)(C)CCl)c[nH]1 + hydrogen chloride (Cl)	chlorination of a saturated carbon	-29.5	-28.9
Cc1nc(C(C)(C)C)c[nH]1 + methane (C) -> ethane (CC) + Cc1nc(C(C)C)c[nH]1	exchange of groups with methane	5.5	3.9
Cc1nc(C(C)(C)C)c[nH]1 + chlorine (ClCl) -> Cc1nc(C(C)(C)C)c(Cl)[nH]1 + hydrogen chloride (Cl)	chlorination of the aromatic ring	-24.9	-24.2
Cc1nc(C(C)(C)C)c[nH]1 + chlorine (ClCl) -> CC(C)(C)c1c[nH]c(CCl)n1 + hydrogen chloride (Cl)	chlorination of a saturated carbon	-26.7	-25.6
Cc1nc(C=O)c[nH]1 + chlorine (ClCl) -> Cc1nc(C=O)c(Cl)[nH]1 + hydrogen chloride (Cl)	chlorination of the aromatic ring	-24.8	-24.3
Cc1nc(C=O)c[nH]1 + water (O) -> Cc1nc(C(O)O)c[nH]1	hydration of the carbonyl group	-3.2	7.8
Cc1nc(C=O)c[nH]1 + hydrogen cyanide (C#N) -> Cc1nc(C(O)C#N)c[nH]1	addition of hydrogen cyanide to the carbonyl group	-10.4	0.4
Cc1nc(C=O)c[nH]1 + methanol (CO) -> COC(O)c1c[nH]c(C)n1	addition of methanol to the carbonyl group	-8.1	4.4
Cc1nc(C=O)c[nH]1 + methylamine (CN) -> CN=Cc1c[nH]c(C)n1 + water (O)	imine formation with methylamine	-4.6	-3.5
Cc1nc(C=O)c[nH]1 + hydrogen peroxide (OO) -> Cc1nc(C(=O)O)c[nH]1 + water (O)	oxidation of the C(=O)-H group with hydrogen peroxide	-87.5	-86.0
Cc1nc(C=O)c[nH]1 + methane (C) -> formaldehyde (C=O) + Cc1c[nH]c(C)n1	exchange of groups with methane	12.8	11.1
Cc1nc(C=O)c[nH]1 + hydrogen ([H][H]) -> Cc1nc(CO)c[nH]1	hydrogenation of the C=O bond	-14.5	-6.3
Cc1nc(Cc2ccccc2)c[nH]1 + methane (C) -> Cc1c[nH]c(C)n1 + toluene (Cc1ccccc1)	exchange of groups with methane	3.1	-0.1
Cc1nc(Cc2ccccc2)c[nH]1 + nitric acid (O[N+](=O)[O-]) -> Cc1nc(Cc2cccc([N+](=O)[O-])c2)c[nH]1 + water (O)	nitration of the aromatic ring with nitric acid	-31.2	-29.4
Cc1nc(Cc2ccccc2)c[nH]1 + nitric acid (O[N+](=O)[O-]) -> Cc1nc(Cc2ccccc2[N+](=O)[O-])c[nH]1 + water (O)	nitration of the aromatic ring with nitric acid	-29.3	-27.2
Cc1nc(Cc2ccccc2)c[nH]1 + chlorine (ClCl) -> Cc1nc(C(Cl)c2ccccc2)c[nH]1 + hydrogen chloride (Cl)	chlorination of a saturated carbon	-28.1	-27.4
Cc1nc(Cc2ccccc2)c[nH]1 + chlorine (ClCl) -> Cc1nc(Cc2ccccc2)c(Cl)[nH]1 + hydrogen chloride (Cl)	chlorination of the aromatic ring	-26.4	-25.6
Cc1nc(Cc2ccccc2)c[nH]1 + chlorine (ClCl) -> ClCc1nc(Cc2ccccc2)c[nH]1 + hydrogen chloride (Cl)	chlorination of a saturated carbon	-25.9	-24.7
Cc1nc(Cc2ccccc2)c[nH]1 + chlorine (ClCl) -> Cc1nc(Cc2ccccc2Cl)c[nH]1 + hydrogen chloride (Cl)	chlorination of the aromatic ring	-29.6	-28.8
Cc1nc(Cl)c[nH]1 + nitric acid (O[N+](=O)[O-]) -> Cc1nc(Cl)c([N+](=O)[O-])[nH]1 + water (O)	nitration of the aromatic ring with nitric acid	-26.5	-25.0
Cc1nc(Cl)c[nH]1 + chlorine (ClCl) -> ClCc1nc(Cl)c[nH]1 + hydrogen chloride (Cl)	chlorination of a saturated carbon	-26.2	-25.2
Cc1nc(Cl)c[nH]1 + chlorine (ClCl) -> Cc1nc(Cl)c(Cl)[nH]1 + hydrogen chloride (Cl)	chlorination of the aromatic ring	-25.4	-25.1
Cc1nc(F)c[nH]1 + chlorine (ClCl) -> Fc1c[nH]c(CCl)n1 + hydrogen chloride (Cl)	chlorination of a saturated carbon	-26.3	-25.3
Cc1nc(F)c[nH]1 + chlorine (ClCl) -> Cc1nc(F)c(Cl)[nH]1 + hydrogen chloride (Cl)	chlorination of the aromatic ring	-24.5	-24.2
Cc1nc(F)c[nH]1 + nitric acid (O[N+](=O)[O-]) -> Cc1nc(F)c([N+](=O)[O-])[nH]1 + water (O)	nitration of the aromatic ring with nitric acid	-26.6	-25.2
Cc1nc(N(C)C)c[nH]1 + chlorine (ClCl) -> CN(C)c1c[nH]c(CCl)n1 + hydrogen chloride (Cl)	chlorination of a saturated carbon	-26.8	-25.8
Cc1nc(N(C)C)c[nH]1 + chlorine (ClCl) -> Cc1nc(N(C)CCl)c[nH]1 + hydrogen chloride (Cl)	chlorination of a saturated carbon	-34.4	-33.9
Cc1nc(N(C)C)c[nH]1 + nitric acid (O[N+](=O)[O-]) -> Cc1nc(N(C)C)c([N+](=O)[O-])[nH]1 + water (O)	nitration of the aromatic ring with nitric acid	-30.9	-29.3
Cc1nc(N(C)C)c[nH]1 + chlorine (ClCl) -> Cc1nc(N(C)C)c(Cl)[nH]1 + hydrogen chloride (Cl)	chlorination of the aromatic ring	-24.0	-23.7
Cc1nc(O)c[nH]1 + chlorine (ClCl) -> Cc1nc(O)c(Cl)[nH]1 + hydrogen chloride (Cl)	chlorination of the aromatic ring	-25.2	-24.9
Cc1nc(O)c[nH]1 + nitric acid (O[N+](=O)[O-]) -> Cc1nc(O)c([N+](=O)[O-])[nH]1 + water (O)	nitration of the aromatic ring with nitric acid	-32.8	-30.9
Cc1nc(O)c[nH]1 + chlorine (ClCl) -> Oc1c[nH]c(CCl)n1 + hydrogen chloride (Cl)	chlorination of a saturated carbon	-26.5	-25.5
Cc1nc([N+](=O)[O-])c[nH]1 + nitric acid (O[N+](=O)[O-]) -> Cc1nc([N+](=O)[O-])c([N+](=O)[O-])[nH]1 + water (O)	nitration of the aromatic ring with nitric acid	-18.6	-17.3
Cc1nc([N+](=O)[O-])c[nH]1 + 3 hydrogen ([H][H]) -> Cc1nc(N)c[nH]1 + 2 water (O)	reduction of the nitro group with hydrogen	-110.2	-107.2
Cc1nc([N+](=O)[O-])c[nH]1 + chlorine (ClCl) -> Cc1nc([N+](=O)[O-])c(Cl)[nH]1 + hydrogen chloride (Cl)	chlorination of the aromatic ring	-23.1	-22.4
Cc1nc([N+](=O)[O-])c[nH]1 + chlorine (ClCl) -> O=[N+]([O-])c1c[nH]c(CCl)n1 + hydrogen chloride (Cl)	chlorination of a saturated carbon	-25.6	-24.5